Conformers (computed, isolated molecules, atoms numbered as in the SMILES, hydrogens last, ±0.1 kcal/mol):

C[C@H](C1CCCC1)[C@@H]1CC[C@H]2CCCCC[C@@H]21:

conformer: shape | relative energy (kcal/mol)
1: C1-C2-C3-C4 -54°; C1-C2-C8-C9 -45° | 0.00
2: C1-C2-C3-C4 -44°; C1-C2-C8-C9 -45° | 0.26
3: C1-C2-C3-C4 176°; C1-C2-C8-C9 59° | 0.35
4: C1-C2-C3-C4 61°; C1-C2-C8-C9 -26° | 1.53
5: C1-C2-C3-C4 179°; C1-C2-C8-C9 -31° | 2.03

C=C(O)CCc1ccccc1:

1: C1-C2-O3-H14 -1°; C1-C2-C4-C5 -118°; C2-C4-C5-C6 62°; C4-C5-C6-C7 -94° | 0.00
2: C1-C2-O3-H14 1°; C1-C2-C4-C5 -116°; C2-C4-C5-C6 -180°; C4-C5-C6-C7 87° | 0.25
3: C1-C2-O3-H14 0°; C1-C2-C4-C5 0°; C2-C4-C5-C6 -180°; C4-C5-C6-C7 -89° | 0.60
4: C1-C2-O3-H14 167°; C1-C2-C4-C5 -111°; C2-C4-C5-C6 -66°; C4-C5-C6-C7 -69° | 1.15
5: C1-C2-O3-H14 0°; C1-C2-C4-C5 4°; C2-C4-C5-C6 66°; C4-C5-C6-C7 -143° | 1.64